Enthalpies of isomers of C6H10S2 (computed, isolated molecules, 298.15 K, ±0.8 kJ/mol):

isomer: enthalpy above the lowest of these (kJ/mol)
C1C[C@@H]2CCS[C@@H]2S1: 0.0
C1C[C@@H]2CCS[C@H]2S1: 29.3